## Conformers of C/N=C(\COC)B(O)O, calculated (gas phase, atoms numbered as in the SMILES, hydrogens last, ±0.004 eV)

conformer,shape,relative energy (eV)
1,N2-C3-C4-O5 180°; C3-C4-O5-C6 180°; N2-C3-B7-O8 180°; C3-B7-O8-H18 0°; C3-B7-O9-H19 0°; hydrogen bond O8-H···O5 1.88 Å; hydrogen bond O9-H···N2 2.13 Å,0.000
2,N2-C3-C4-O5 -160°; C3-C4-O5-C6 78°; N2-C3-B7-O8 3°; C3-B7-O8-H18 -1°; C3-B7-O9-H19 -3°; hydrogen bond O8-H···N2 2.18 Å; hydrogen bond O9-H···O5 1.97 Å,0.031
3,N2-C3-C4-O5 60°; C3-C4-O5-C6 179°; N2-C3-B7-O8 0°; C3-B7-O8-H18 0°; C3-B7-O9-H19 180°; hydrogen bond O8-H···N2 2.20 Å,0.047